# Conformers of CCOc1csc(S(=O)(=O)[C@@H]2C[C@@H](SC)OCS2)c1OC (calculated, isolated molecules, atoms numbered as in the SMILES, hydrogens last, machine-learned potential, ±0.1 kcal/mol)

{"conformer": "1", "shape": "C1-C2-O3-C4 175°; C2-O3-C4-C5 111°; S6-C7-S8-O9 -1°; C7-S8-C11-C12 -174°; C12-C13-S14-C15 -173°; S8 on C11 axial; S14 on C13 equatorial", "delta_e_kcal_per_mol": 0.00}
{"conformer": "2", "shape": "C1-C2-O3-C4 179°; C2-O3-C4-C5 1°; S6-C7-S8-O9 12°; C7-S8-C11-C12 -55°; C12-C13-S14-C15 64°; S8 on C11 axial; S14 on C13 equatorial", "delta_e_kcal_per_mol": 0.36}
{"conformer": "3", "shape": "C1-C2-O3-C4 -77°; C2-O3-C4-C5 -6°; S6-C7-S8-O9 -8°; C7-S8-C11-C12 -177°; C12-C13-S14-C15 -173°; S8 on C11 axial; S14 on C13 equatorial", "delta_e_kcal_per_mol": 1.21}
{"conformer": "4", "shape": "C1-C2-O3-C4 78°; C2-O3-C4-C5 5°; S6-C7-S8-O9 12°; C7-S8-C11-C12 -56°; C12-C13-S14-C15 63°; S8 on C11 axial; S14 on C13 equatorial", "delta_e_kcal_per_mol": 1.51}
{"conformer": "5", "shape": "C1-C2-O3-C4 77°; C2-O3-C4-C5 7°; S6-C7-S8-O9 -1°; C7-S8-C11-C12 -174°; C12-C13-S14-C15 -79°; S8 on C11 axial; S14 on C13 equatorial", "delta_e_kcal_per_mol": 1.57}